Computed reaction energies (isolated molecules, 298.15 K, ±0.7 kcal/mol):

| reaction | type | heat of reaction (kcal/mol) | Gibbs energy of reaction (kcal/mol) | log10 K |
| --- | --- | --- | --- | --- |
| COC(=O)C(N)C(=O)OCC(C)=O + NO (hydroxylamine) ⇌ COC(=O)C(N)C(=O)OCC(C)=NO + O (water) | oxime formation | -9.9 | -8.1 | 6.0 |
| COC(=O)C(N)C(=O)OCC1CC1 + [H][H] (hydrogen) ⇌ CCCCOC(=O)C(N)C(=O)OC | opening of the three-membered ring with hydrogen | -36.1 | -28.4 | 20.8 |
| COC(=O)C(N)C(=O)OCCO + O (water) ⇌ CO (methanol) + NC(C(=O)O)C(=O)OCCO | hydrolysis of the C(=O)-O bond | 1.1 | 0.9 | -0.7 |
| COC(=O)C(N)C(=O)OCCc1ccccc1 + ClCl (chlorine) ⇌ COC(=O)C(N)C(=O)OCC(Cl)c1ccccc1 + Cl (hydrogen chloride) | chlorination of a saturated carbon | -27.6 | -26.8 | 19.7 |
| COC(=O)C(N)C(=O)OCCl + C (methane) ⇌ COC(=O)C(C)N + O=COCCl | exchange of groups with methane | 7.4 | 4.6 | -3.4 |
| COC(=O)C(N)C(=O)OCF + C (methane) ⇌ CC(N)C(=O)OCF + COC=O (methyl formate) | exchange of groups with methane | 4.9 | 2.7 | -1.9 |